# Tautomeric equilibria (calculated, isolated molecules, 298.15 K, ±1.2 to 3 kJ/mol)

{"tautomer_a": "NCC1(CO)CCCC(=[N+]([O-])O)C1", "tautomer_b": "NCC1(CO)CCCC([N+](=O)[O-])C1", "delta_h_a_to_b_kj_per_mol": -44, "delta_g_a_to_b_kj_per_mol": -44, "b_at_equilibrium": ">99"}
{"tautomer_a": "C#CN1CCC(C(N)=O)C=C1O", "tautomer_b": "C#CN1CCC(C(N)=O)CC1=O", "delta_h_a_to_b_kj_per_mol": -68, "delta_g_a_to_b_kj_per_mol": -69, "b_at_equilibrium": ">99"}
{"tautomer_a": "C#CN1CCC(C(=N)O)CC1=O", "tautomer_b": "C#CN1CCC(C(N)=O)CC1=O", "delta_h_a_to_b_kj_per_mol": -50, "delta_g_a_to_b_kj_per_mol": -52, "b_at_equilibrium": ">99"}
{"tautomer_a": "C#CN1CCC(=C(N)O)CC1=O", "tautomer_b": "C#CN1CCC(C(N)=O)CC1=O", "delta_h_a_to_b_kj_per_mol": -94, "delta_g_a_to_b_kj_per_mol": -96, "b_at_equilibrium": ">99"}
{"tautomer_a": "C#CN1CCC(C(=N)O)C=C1O", "tautomer_b": "C#CN1CCC(C(N)=O)CC1=O", "delta_h_a_to_b_kj_per_mol": -122, "delta_g_a_to_b_kj_per_mol": -124, "b_at_equilibrium": ">99"}
{"tautomer_a": "COc1ccc(CC(C=O)=C2C=CNC=C2)cc1", "tautomer_b": "COc1ccc(CC(C=O)c2ccncc2)cc1", "delta_h_a_to_b_kj_per_mol": -48, "delta_g_a_to_b_kj_per_mol": -49, "b_at_equilibrium": ">99"}
{"tautomer_a": "COc1ccc(CC(=CO)c2ccncc2)cc1", "tautomer_b": "COc1ccc(CC(C=O)c2ccncc2)cc1", "delta_h_a_to_b_kj_per_mol": -24, "delta_g_a_to_b_kj_per_mol": -27, "b_at_equilibrium": ">99"}
{"tautomer_a": "OC(O)=CN[SiH3]", "tautomer_b": "O=C(O)CN[SiH3]", "delta_h_a_to_b_kj_per_mol": -91, "delta_g_a_to_b_kj_per_mol": -93, "b_at_equilibrium": ">99"}
{"tautomer_a": "N#CC1=C(O)OC(c2ccccc2)C1", "tautomer_b": "N#CC1CC(c2ccccc2)OC1=O", "delta_h_a_to_b_kj_per_mol": -62, "delta_g_a_to_b_kj_per_mol": -61, "b_at_equilibrium": ">99"}
{"tautomer_a": "O=[N+]([O-])c1cnc(C(F)(F)F)[nH]1", "tautomer_b": "O=[N+]([O-])c1c[nH]c(C(F)(F)F)n1", "delta_h_a_to_b_kj_per_mol": -2, "delta_g_a_to_b_kj_per_mol": -2, "b_at_equilibrium": 71}
{"tautomer_a": "O=[N+]([O-])C1C=NC(C(F)(F)F)=N1", "tautomer_b": "O=[N+]([O-])c1c[nH]c(C(F)(F)F)n1", "delta_h_a_to_b_kj_per_mol": -96, "delta_g_a_to_b_kj_per_mol": -94, "b_at_equilibrium": ">99"}
{"tautomer_a": "[O-][N+](O)=C1C=NC(C(F)(F)F)=N1", "tautomer_b": "O=[N+]([O-])c1c[nH]c(C(F)(F)F)n1", "delta_h_a_to_b_kj_per_mol": -72, "delta_g_a_to_b_kj_per_mol": -74, "b_at_equilibrium": ">99"}